**Hydrolysis of the C(=O)-N bond with O by substituent, calculated (gas phase, 298.15 K, ±2 kJ/mol)**

| substituent | molecule | product | reaction enthalpy (kJ/mol) |
| --- | --- | --- | --- |
| fluoro | C#CCN(C)C(=O)CF | C#CCNC + O=C(O)CF | 23 |
| dimethylphosphino | C#CCN(C)C(=O)CP(C)C | C#CCNC + CP(C)CC(=O)O | 21 |
| cyano | C#CCN(C)C(=O)CC#N | C#CCNC + N#CCC(=O)O | 28 |
| bromo | C#CCN(C)C(=O)CBr | C#CCNC + O=C(O)CBr | 28 |
| cyclopropyl | C#CCN(C)C(=O)CC1CC1 | C#CCNC + O=C(O)CC1CC1 | 16 |
| methylthio | C#CCN(C)C(=O)CSC | C#CCNC + CSCC(=O)O | 26 |
| mercapto | C#CCN(C)C(=O)CS | C#CCNC + O=C(O)CS | 25 |
| formyl | C#CCN(C)C(=O)CC=O | C#CCNC + O=CCC(=O)O | 25 |
| tert-butyl | C#CCN(C)C(=O)CC(C)(C)C | C#CCNC + CC(C)(C)CC(=O)O | 16 |
| dimethylamino | C#CCN(C)C(=O)CN(C)C | C#CCNC + CN(C)CC(=O)O | 22 |
| carboxy | C#CCN(C)C(=O)CC(=O)O | C#CCNC + O=C(O)CC(=O)O | 31 |
| methylsulfonyl | C#CCN(C)C(=O)CS(C)(=O)=O | C#CCNC + CS(=O)(=O)CC(=O)O | 35 |
| phenyl | C#CCN(C)C(=O)Cc1ccccc1 | C#CCNC + O=C(O)Cc1ccccc1 | 25 |
| isopropyl | C#CCN(C)C(=O)CC(C)C | C#CCNC + CC(C)CC(=O)O | 17 |
| trifluoromethyl | C#CCN(C)C(=O)CC(F)(F)F | C#CCNC + O=C(O)CC(F)(F)F | 22 |
| ethynyl | C#CCC(=O)N(C)CC#C | C#CCC(=O)O + C#CCNC | 25 |
| acetoxy | C#CCN(C)C(=O)COC(C)=O | C#CCNC + CC(=O)OCC(=O)O | 21 |
| chloromethyl | C#CCN(C)C(=O)CCCl | C#CCNC + O=C(O)CCCl | 22 |
| benzyl | C#CCN(C)C(=O)CCc1ccccc1 | C#CCNC + O=C(O)CCc1ccccc1 | 21 |
| nitro | C#CCN(C)C(=O)C[N+](=O)[O-] | C#CCNC + O=C(O)C[N+](=O)[O-] | 28 |